**Conformers (calculated, isolated molecules, atoms numbered as in the SMILES, hydrogens last, ±0.004 eV)**

CSc1cncc2ccc(C(=O)NC[C@@H]3NC[C@]3(C)F)cc12:

{"conformer": "1", "shape": "C1-S2-C3-C4 0°; C9-C10-C11-O12 24°; C10-C11-N13-C14 -179°; C11-N13-C14-C15 -88°; N13-C14-C15-N16 52°; hydrogen bond N16-H···O12 2.25 Å", "energy_above_the_lowest_ev": 0.000}
{"conformer": "2", "shape": "C1-S2-C3-C4 1°; C9-C10-C11-O12 24°; C10-C11-N13-C14 -174°; C11-N13-C14-C15 79°; N13-C14-C15-N16 167°", "energy_above_the_lowest_ev": 0.070}
{"conformer": "3", "shape": "C1-S2-C3-C4 -105°; C9-C10-C11-O12 24°; C10-C11-N13-C14 175°; C11-N13-C14-C15 88°; N13-C14-C15-N16 -74°; hydrogen bond N16-H···O12 2.17 Å", "energy_above_the_lowest_ev": 0.085}
{"conformer": "4", "shape": "C1-S2-C3-C4 -105°; C9-C10-C11-O12 23°; C10-C11-N13-C14 174°; C11-N13-C14-C15 -77°; N13-C14-C15-N16 -61°", "energy_above_the_lowest_ev": 0.111}
{"conformer": "5", "shape": "C1-S2-C3-C4 108°; C9-C10-C11-O12 160°; C10-C11-N13-C14 -175°; C11-N13-C14-C15 85°; N13-C14-C15-N16 174°", "energy_above_the_lowest_ev": 0.117}

CSc1cnccc1/C=C/Nc1cnc[nH]1:

{"conformer": "1", "shape": "C1-S2-C3-C4 -110°; C7-C8-C9-C10 20°; C9-C10-N11-C12 -8°; C10-N11-C12-C13 -108°", "energy_above_the_lowest_ev": 0.000}
{"conformer": "2", "shape": "C1-S2-C3-C4 109°; C7-C8-C9-C10 -22°; C9-C10-N11-C12 -10°; C10-N11-C12-C13 -99°", "energy_above_the_lowest_ev": 0.038}
{"conformer": "3", "shape": "C1-S2-C3-C4 108°; C7-C8-C9-C10 -22°; C9-C10-N11-C12 150°; C10-N11-C12-C13 -39°", "energy_above_the_lowest_ev": 0.038}
{"conformer": "4", "shape": "C1-S2-C3-C4 108°; C7-C8-C9-C10 -21°; C9-C10-N11-C12 -155°; C10-N11-C12-C13 43°", "energy_above_the_lowest_ev": 0.050}
{"conformer": "5", "shape": "C1-S2-C3-C4 -56°; C7-C8-C9-C10 -27°; C9-C10-N11-C12 8°; C10-N11-C12-C13 -126°", "energy_above_the_lowest_ev": 0.058}

CSc1cnccc1/C=N/O:

{"conformer": "1", "shape": "C1-S2-C3-C4 108°; C7-C8-C9-N10 -15°; C9-N10-O11-H19 -180°", "energy_above_the_lowest_ev": 0.000}
{"conformer": "2", "shape": "C1-S2-C3-C4 107°; C7-C8-C9-N10 -164°; C9-N10-O11-H19 179°", "energy_above_the_lowest_ev": 0.129}

CSc1cnccc1/C=N\O:

{"conformer": "1", "shape": "C1-S2-C3-C4 -114°; C7-C8-C9-N10 37°; C9-N10-O11-H19 177°", "energy_above_the_lowest_ev": 0.000}
{"conformer": "2", "shape": "C1-S2-C3-C4 11°; C7-C8-C9-N10 35°; C9-N10-O11-H19 177°", "energy_above_the_lowest_ev": 0.008}
{"conformer": "3", "shape": "C1-S2-C3-C4 70°; C7-C8-C9-N10 28°; C9-N10-O11-H19 177°", "energy_above_the_lowest_ev": 0.047}